Computed conformers (gas phase, atoms numbered as in the SMILES, hydrogens last, machine-learned potential, ±0.4 kJ/mol):

**Cc1c(S(N)(=O)=O)ccnc1[N+](=O)[O-]**

{"conformer": "1", "shape": "C2-C3-S4-N5 59°; C3-S4-N5-H18 108°; N10-C11-N12-O13 117°", "delta_e_kj_per_mol": 0.00}
{"conformer": "2", "shape": "C2-C3-S4-N5 61°; C3-S4-N5-H18 69°; N10-C11-N12-O13 121°", "delta_e_kj_per_mol": 2.59}
{"conformer": "3", "shape": "C2-C3-S4-N5 174°; C3-S4-N5-H18 -113°; N10-C11-N12-O13 115°", "delta_e_kj_per_mol": 3.81}
{"conformer": "4", "shape": "C2-C3-S4-N5 74°; C3-S4-N5-H18 -71°; N10-C11-N12-O13 -110°", "delta_e_kj_per_mol": 5.55}

**C/C=C/Cc1ccc(C(F)(F)F)cc1**

{"conformer": "1", "shape": "C2-C3-C4-C5 121°; C3-C4-C5-C6 122°; C7-C8-C9-F10 -9°", "delta_e_kj_per_mol": 0.00}
{"conformer": "2", "shape": "C2-C3-C4-C5 -117°; C3-C4-C5-C6 55°; C7-C8-C9-F10 94°", "delta_e_kj_per_mol": 0.05}
{"conformer": "3", "shape": "C2-C3-C4-C5 -1°; C3-C4-C5-C6 90°; C7-C8-C9-F10 -153°", "delta_e_kj_per_mol": 0.21}
{"conformer": "4", "shape": "C2-C3-C4-C5 0°; C3-C4-C5-C6 90°; C7-C8-C9-F10 151°", "delta_e_kj_per_mol": 0.23}

**CC(=O)CC(=O)O/N=C/[C@@H]1CO1**

{"conformer": "1", "shape": "C1-C2-C4-C5 31°; C2-C4-C5-O6 -113°; C4-C5-O7-N8 -4°; C5-O7-N8-C9 178°; N8-C9-C10-C11 -150°", "delta_e_kj_per_mol": 0.00}
{"conformer": "2", "shape": "C1-C2-C4-C5 -75°; C2-C4-C5-O6 74°; C4-C5-O7-N8 179°; C5-O7-N8-C9 -174°; N8-C9-C10-C11 -150°", "delta_e_kj_per_mol": 0.47}
{"conformer": "3", "shape": "C1-C2-C4-C5 -69°; C2-C4-C5-O6 7°; C4-C5-O7-N8 -178°; C5-O7-N8-C9 -179°; N8-C9-C10-C11 -152°", "delta_e_kj_per_mol": 1.31}
{"conformer": "4", "shape": "C1-C2-C4-C5 42°; C2-C4-C5-O6 -103°; C4-C5-O7-N8 -179°; C5-O7-N8-C9 174°; N8-C9-C10-C11 -152°", "delta_e_kj_per_mol": 1.40}
{"conformer": "5", "shape": "C1-C2-C4-C5 70°; C2-C4-C5-O6 0°; C4-C5-O7-N8 0°; C5-O7-N8-C9 179°; N8-C9-C10-C11 -152°", "delta_e_kj_per_mol": 1.71}

**CC(=O)CC(=O)O/N=C\[C@@H]1CO1**

{"conformer": "1", "shape": "C1-C2-C4-C5 163°; C2-C4-C5-O6 114°; C4-C5-O7-N8 -1°; C5-O7-N8-C9 174°; N8-C9-C10-C11 -135°", "delta_e_kj_per_mol": 0.00}
{"conformer": "2", "shape": "C1-C2-C4-C5 161°; C2-C4-C5-O6 113°; C4-C5-O7-N8 1°; C5-O7-N8-C9 177°; N8-C9-C10-C11 -135°", "delta_e_kj_per_mol": 0.00}
{"conformer": "3", "shape": "C1-C2-C4-C5 -161°; C2-C4-C5-O6 -114°; C4-C5-O7-N8 0°; C5-O7-N8-C9 -173°; N8-C9-C10-C11 -133°", "delta_e_kj_per_mol": 0.79}
{"conformer": "4", "shape": "C1-C2-C4-C5 -73°; C2-C4-C5-O6 1°; C4-C5-O7-N8 -2°; C5-O7-N8-C9 179°; N8-C9-C10-C11 -136°", "delta_e_kj_per_mol": 3.80}
{"conformer": "5", "shape": "C1-C2-C4-C5 60°; C2-C4-C5-O6 -111°; C4-C5-O7-N8 -177°; C5-O7-N8-C9 -180°; N8-C9-C10-C11 -136°", "delta_e_kj_per_mol": 5.37}